**Computed reaction thermochemistry (isolated molecules, 298.15 K, ±0.02 eV)**

reaction,ΔH (eV),ΔG (eV),log10 K
CC#N (acetonitrile) + CC1CN1[N+](=O)[O-] → N#CCC1CN1[N+](=O)[O-] + C (methane),0.066,0.113,-1.9
C#N (hydrogen cyanide) + CCC1CN1[N+](=O)[O-] → N#CCC1CN1[N+](=O)[O-] + C (methane),-0.283,-0.268,4.5
N#CC(Cl)C1CN1[N+](=O)[O-] + Cl (hydrogen chloride) → N#CCC1CN1[N+](=O)[O-] + ClCl (chlorine),0.959,0.929,-15.7
N#CCC1(Cl)CN1[N+](=O)[O-] + Cl (hydrogen chloride) → N#CCC1CN1[N+](=O)[O-] + ClCl (chlorine),1.092,1.048,-17.7
NC(=O)CC1CN1[N+](=O)[O-] → N#CCC1CN1[N+](=O)[O-] + O (water),0.816,0.284,-4.8
N#CC1SCCC(F)C1Cl + Cl (hydrogen chloride) → N#CC1CC(F)CCS1 + ClCl (chlorine),1.183,1.154,-19.5
C#N (hydrogen cyanide) + CC1CC(F)CCS1 → N#CC1CC(F)CCS1 + C (methane),-0.234,-0.218,3.7
N#CC1CC(F)(Cl)CCS1 + Cl (hydrogen chloride) → N#CC1CC(F)CCS1 + ClCl (chlorine),1.354,1.318,-22.3
NC(=O)C1CC(F)CCS1 → N#CC1CC(F)CCS1 + O (water),0.900,0.401,-6.8
N#CC1CC(F)CCS1=O + O (water) → N#CC1CC(F)CCS1 + OO (hydrogen peroxide),2.235,2.175,-36.8
C#CCC([SiH3])Cl + Cl (hydrogen chloride) → C#CCC[SiH3] + ClCl (chlorine),1.197,1.171,-19.8
C#CC (propyne) + CC[SiH3] → C#CCC[SiH3] + C (methane),-0.081,-0.037,0.6
C#CC(Cl)C[SiH3] + Cl (hydrogen chloride) → C#CCC[SiH3] + ClCl (chlorine),1.180,1.156,-19.5
C=CCC[SiH3] → C#CCC[SiH3] + [H][H] (hydrogen),1.746,1.364,-23.1
C#C (acetylene) + CCC[SiH3] → C#CCC[SiH3] + C (methane),-0.288,-0.293,4.9
NC(=O)C1CCCC(F)O1 → N#CC1CCCC(F)O1 + O (water),1.003,0.513,-8.7
C#N (hydrogen cyanide) + CC1CCCC(F)O1 → N#CC1CCCC(F)O1 + C (methane),-0.121,-0.110,1.9
N#CC1CCC(Cl)C(F)O1 + Cl (hydrogen chloride) → N#CC1CCCC(F)O1 + ClCl (chlorine),1.219,1.191,-20.1
N#CC1(Cl)CCCC(F)O1 + Cl (hydrogen chloride) → N#CC1CCCC(F)O1 + ClCl (chlorine),1.101,1.067,-18.0
CC (ethane) + CCC(O)CO → CCC(O)C(C)O + C (methane),-0.276,-0.230,3.9
C=CC(O)CC + O (water) → CCC(O)C(C)O,-0.599,-0.102,1.7
CCC(O)C(O)CCl + Cl (hydrogen chloride) → CCC(O)C(C)O + ClCl (chlorine),1.269,1.234,-20.9
CCC(=O)C(C)O + [H][H] (hydrogen) → CCC(O)C(C)O,-0.589,-0.200,3.4
CCC=C(C)O + O (water) → CCC(O)C(C)O,-0.318,0.188,-3.2
CCC(O)C(C)=O + [H][H] (hydrogen) → CCC(O)C(C)O,-0.579,-0.198,3.3
CCC(O)C(C)(O)Cl + Cl (hydrogen chloride) → CCC(O)C(C)O + ClCl (chlorine),1.606,1.550,-26.2
COCC(O)(O)CO → COCC(=O)CO + O (water),0.328,-0.195,3.3
CCO (ethanol) + COCC=O → COCC(=O)CO + C (methane),-0.492,-0.384,6.5
CO (methanol) + COCC(C)=O → COCC(=O)CO + C (methane),-0.284,-0.179,3.0
COCC(O)(C#N)CO → COCC(=O)CO + C#N (hydrogen cyanide),0.514,0.018,-0.3
CN=C(CO)COC + O (water) → COCC(=O)CO + CN (methylamine),0.027,-0.055,0.9
COCC(CO)=NO + O (water) → COCC(=O)CO + NO (hydroxylamine),0.428,0.337,-5.7
COCC(=O)C=O + [H][H] (hydrogen) → COCC(=O)CO,-1.104,-0.729,12.3
O=C(CO)COCCl + Cl (hydrogen chloride) → COCC(=O)CO + ClCl (chlorine),1.354,1.315,-22.2